Calculated acidities (isolated molecules, 298.15 K, ±0.02 eV)

CS(=O)(=O)c1ccnc(C#N)c1:

ion formed                    atom  deprotonation enthalpy (eV)
[CH2-]S(=O)(=O)c1ccnc(C#N)c1  C     15.035

CC(C)COC=CCC(=O)O:

ion formed             atom  deprotonation enthalpy (eV)
CC(C)COC=CCC(=O)[O-]   O     14.888
CC(C)COC=C[CH-]C(=O)O  C     15.521

C=Cc1cccc(S(=O)(=O)NCC(C)(C)C)c1:

ion formed                           atom  deprotonation enthalpy (eV)
C=Cc1cccc(S(=O)(=O)[N-]CC(C)(C)C)c1  N     14.766

Oc1cccc(Br)c1:

ion formed        atom  deprotonation enthalpy (eV)
[O-]c1cccc(Br)c1  O     14.771

C=CC1CC(O)OC1=O:

ion formed          atom  deprotonation enthalpy (eV)
C=C[C-]1CC(O)OC1=O  C     15.044

O=C1CC(C2CO2)C(=O)O1:

ion formed                atom  deprotonation enthalpy (eV)
O=C1C[C-](C2CO2)C(=O)O1   C     14.775
O=C1[CH-]C(C2CO2)C(=O)O1  C     14.966

BCC(=O)OC:

ion formed     atom  deprotonation enthalpy (eV)
B[CH-]C(=O)OC  C     14.726